**Reaction enthalpies from bond strengths (calculated, isolated molecules, 298.15 K, bond dissociation enthalpies in kcal/mol, ±0.5 kcal/mol)**

CC#CC(CC(=O)O)N=O + methane, C -> CN=O + CC#CCCC(=O)O
Broken: N-C in CC#CC(CC(=O)O)N=O 27.5, C-H in methane, C 104.7
Formed: N-C in CN=O 39.6, C-H in CC#CCCC(=O)O 89.2
ΔH = 132.2 - 128.8 = 3.4 kcal/mol

CC(=O)C(CC(F)(F)F)N=O + hydrogen peroxide, OO -> O=NC(CC(F)(F)F)C(=O)O + methanol, CO
Broken: C-C in CC(=O)C(CC(F)(F)F)N=O 88.1, O-O in hydrogen peroxide, OO 50.1
Formed: C-O in O=NC(CC(F)(F)F)C(=O)O 110.0, C-O in methanol, CO 91.8
ΔH = 138.2 - 201.8 = -63.6 kcal/mol

CC(=O)CC(CCCO)N=O + water, O -> OCCCO + CC(=O)CCN=O
Broken: C-C in CC(=O)CC(CCCO)N=O 61.6, O-H in water, O 118.6
Formed: C-O in OCCCO 95.9, C-H in CC(=O)CCN=O 70.8
ΔH = 180.2 - 166.7 = 13.5 kcal/mol

CC(=O)CCCN=O + hydrogen peroxide, OO -> O=NCCO + CC(=O)CO
Broken: C-C in CC(=O)CCCN=O 83.3, O-O in hydrogen peroxide, OO 50.1
Formed: C-O in O=NCCO 93.5, C-O in CC(=O)CO 90.4
ΔH = 133.4 - 183.9 = -50.5 kcal/mol